Proton affinities (computed, isolated molecules, 298.15 K, from a machine-learned potential, ±3 kJ/mol):

**NC1CCSCC1F**

ion formed: atom, proton affinity (kJ/mol)
[NH3+]C1CCSCC1F: N, 904.9
NC1CC[SH+]CC1F: S, 850.5

**C=CC1CCC(C(C)=O)CC1NC(C)=O**

C=CC1CCC(C(C)=[OH+])CC1NC(C)=O: O, 891.8

**COC(=O)C1CCC(Cc2ccccc2)C1**

COC(=[OH+])C1CCC(Cc2ccccc2)C1: O, 885.4
C[OH+]C(=O)C1CCC(Cc2ccccc2)C1: O, 813.0